Reaction enthalpies from bond strengths, calculated (gas phase, 298.15 K, bond dissociation enthalpies in kcal/mol, machine-learned potential, ±0.4 kcal/mol):

COCC(F)Cl + N -> COCC(N)F + Cl
Broken: C-Cl in COCC(F)Cl 85.3, N-H in N 107.2
Formed: C-N in COCC(N)F 96.3, Cl-H in Cl 103.0
ΔH = 192.5 - 199.3 = -6.8 kcal/mol